Conformers, computed (gas phase, atoms numbered as in the SMILES, hydrogens last, ±0.4 kJ/mol)

**C=C[C@@H](CC(C)=O)C[C@H](C=C)c1cccs1**

| conformer | shape | ΔE (kJ/mol) |
| --- | --- | --- |
| 1 | C1-C2-C3-C4 117°; C2-C3-C4-C5 -177°; C3-C4-C5-C6 59°; C2-C3-C8-C9 64°; C3-C8-C9-C10 -176° | 0.00 |
| 2 | C1-C2-C3-C4 123°; C2-C3-C4-C5 -173°; C3-C4-C5-C6 69°; C2-C3-C8-C9 72°; C3-C8-C9-C10 -175° | 2.37 |
| 3 | C1-C2-C3-C4 116°; C2-C3-C4-C5 -65°; C3-C4-C5-C6 113°; C2-C3-C8-C9 62°; C3-C8-C9-C10 -173° | 4.79 |
| 4 | C1-C2-C3-C4 -8°; C2-C3-C4-C5 -62°; C3-C4-C5-C6 -45°; C2-C3-C8-C9 173°; C3-C8-C9-C10 -55° | 10.26 |
| 5 | C1-C2-C3-C4 111°; C2-C3-C4-C5 -62°; C3-C4-C5-C6 117°; C2-C3-C8-C9 175°; C3-C8-C9-C10 -59° | 11.56 |

**C=C[C@H](C[C@H](C=C)B(O)O)B(O)O**

| conformer | shape | ΔE (kJ/mol) |
| --- | --- | --- |
| 1 | C1-C2-C3-C4 -117°; C2-C3-C4-C5 -179°; C3-C4-C5-C6 -55°; C4-C5-C6-C7 137°; C4-C5-B8-O9 -28° | 0.00 |
| 2 | C1-C2-C3-C4 -126°; C2-C3-C4-C5 178°; C3-C4-C5-C6 -65°; C4-C5-C6-C7 135°; C4-C5-B8-O9 -32° | 4.88 |
| 3 | C1-C2-C3-C4 -122°; C2-C3-C4-C5 179°; C3-C4-C5-C6 -58°; C4-C5-C6-C7 132°; C4-C5-B8-O9 -25° | 9.78 |